## Bond lengths and angles (calculated, isolated molecules, atoms numbered as in the SMILES, hydrogens last)

### NC[C@@H]1[C@@H](C(F)F)CN(CCCc2ccncc2)[C@H]1O

bond: length (Å)
N1-C2: 1.459
C2-C3: 1.516
C3-C4: 1.538
C4-C5: 1.504
C5-F6: 1.363
C5-F7: 1.362
C4-C8: 1.537
C8-N9: 1.455
N9-C10: 1.451
C10-C11: 1.521
C11-C12: 1.532
C12-C13: 1.505
C13:C14: 1.393
C14:C15: 1.389
C15:N16: 1.336
N16:C17: 1.337
C17:C18: 1.389
N9-C19: 1.449
C19-O20: 1.404
C19-C3: 1.529
C18:C13: 1.392

angle: value (degrees)
N1-C2-C3: 110.1
C2-C3-C4: 114.2
C2-C3-C19: 114.2
C4-C3-C19: 103.6
C3-C4-C5: 111.3
C3-C4-C8: 104.9
C5-C4-C8: 111.6
C4-C5-F6: 110.1
C4-C5-F7: 109.8
F6-C5-F7: 106.7
C4-C8-N9: 104.5
C8-N9-C10: 114.2
C8-N9-C19: 105.2
C10-N9-C19: 114.0

### NC[C@@H]1[C@H](C(F)F)CN(CCCc2ccncc2)[C@H]1O

bond: length (Å)
N1-C2: 1.465
C2-C3: 1.525
C3-C4: 1.551
C4-C5: 1.505
C5-F6: 1.365
C5-F7: 1.364
C4-C8: 1.540
C8-N9: 1.459
N9-C10: 1.448
C10-C11: 1.523
C11-C12: 1.532
C12-C13: 1.505
C13:C14: 1.394
C14:C15: 1.389
C15:N16: 1.337
N16:C17: 1.336
C17:C18: 1.389
N9-C19: 1.442
C19-O20: 1.432
C19-C3: 1.521
C18:C13: 1.391

angle: value (degrees)
N1-C2-C3: 109.3
C2-C3-C4: 115.6
C2-C3-C19: 110.6
C4-C3-C19: 102.1
C3-C4-C5: 115.2
C3-C4-C8: 105.1
C5-C4-C8: 111.5
C4-C5-F6: 109.3
C4-C5-F7: 110.1
F6-C5-F7: 106.4
C4-C8-N9: 104.3
C8-N9-C10: 115.0
C8-N9-C19: 106.1
C10-N9-C19: 115.2

### CCNC(=O)OCCN

bond: length (Å)
C1-C2: 1.520
C2-N3: 1.450
N3-C4: 1.354
C4=O5: 1.210
C4-O6: 1.354
O6-C7: 1.436
C7-C8: 1.517
C8-N9: 1.456

angle: value (degrees)
C1-C2-N3: 113.2
C2-N3-C4: 120.3
N3-C4-O5: 125.2
N3-C4-O6: 110.2
O5-C4-O6: 124.6
C4-O6-C7: 114.9
O6-C7-C8: 111.1
C7-C8-N9: 115.4

### c1ccc(S[C@@H]2OCCC[C@H]3SCC[C@@H]32)cc1

bond: length (Å)
C1:C2: 1.393
C2:C3: 1.389
C3:C4: 1.397
C4-S5: 1.773
S5-C6: 1.818
C6-O7: 1.410
O7-C8: 1.426
C8-C9: 1.519
C9-C10: 1.525
C10-C11: 1.526
C11-S12: 1.833
S12-C13: 1.815
C13-C14: 1.518
C14-C15: 1.525
C4:C16: 1.394
C16:C17: 1.391
C17:C1: 1.390
C15-C6: 1.536
C15-C11: 1.540

angle: value (degrees)
C2-C1-C17: 119.9
C1-C2-C3: 120.3
C2-C3-C4: 119.8
C3-C4-S5: 120.3
C3-C4-C16: 119.8
S5-C4-C16: 119.9
C4-S5-C6: 102.4
S5-C6-O7: 106.9
S5-C6-C15: 116.9
O7-C6-C15: 113.6
C6-O7-C8: 117.0
O7-C8-C9: 111.3
C8-C9-C10: 115.1
C9-C10-C11: 113.9

### c1ccc(S[C@@H]2OCCC[C@H]3SCC[C@H]32)cc1

bond: length (Å)
C1:C2: 1.392
C2:C3: 1.390
C3:C4: 1.397
C4-S5: 1.771
S5-C6: 1.821
C6-O7: 1.411
O7-C8: 1.422
C8-C9: 1.516
C9-C10: 1.528
C10-C11: 1.531
C11-S12: 1.833
S12-C13: 1.816
C13-C14: 1.517
C14-C15: 1.525
C4:C16: 1.395
C16:C17: 1.391
C17:C1: 1.390
C15-C6: 1.523
C15-C11: 1.544

angle: value (degrees)
C2-C1-C17: 119.9
C1-C2-C3: 120.4
C2-C3-C4: 119.8
C3-C4-S5: 120.9
C3-C4-C16: 119.8
S5-C4-C16: 119.2
C4-S5-C6: 101.3
S5-C6-O7: 110.4
S5-C6-C15: 112.8
O7-C6-C15: 111.9
C6-O7-C8: 113.4
O7-C8-C9: 112.8
C8-C9-C10: 114.6
C9-C10-C11: 113.0

### C[C@@H]1Cc2cc(N[C@@H](C)S)ccc2C[C@@H]1NN

bond: length (Å)
C1-C2: 1.520
C2-C3: 1.525
C3-C4: 1.510
C4:C5: 1.392
C5:C6: 1.394
C6-N7: 1.399
N7-C8: 1.435
C8-C9: 1.516
C8-S10: 1.849
C6:C11: 1.398
C11:C12: 1.388
C12:C13: 1.394
C13-C14: 1.510
C14-C15: 1.529
C15-N16: 1.465
N16-N17: 1.427
C15-C2: 1.531
C13:C4: 1.400

angle: value (degrees)
C1-C2-C3: 111.2
C1-C2-C15: 112.4
C3-C2-C15: 109.8
C2-C3-C4: 113.6
C3-C4-C5: 119.1
C3-C4-C13: 121.3
C5-C4-C13: 119.6
C4-C5-C6: 122.0
C5-C6-N7: 119.3
C5-C6-C11: 118.3
N7-C6-C11: 122.4
C6-N7-C8: 120.6
N7-C8-C9: 109.8
N7-C8-S10: 114.4